## Conformers of O=C(CB(O)O)[C@@H](O)c1ccccc1 (computed, gas phase, atoms numbered as in the SMILES, hydrogens last, ±0.1 kcal/mol)

| conformer | shape | energy above the lowest (kcal/mol) |
| --- | --- | --- |
| 1 | O1-C2-C3-B4 103°; C2-C3-B4-O5 46°; C3-B4-O5-H17 179°; C3-B4-O6-H18 3°; O1-C2-C7-O8 1°; hydrogen bond O8-H···O1 1.95 Å | 0.00 |
| 2 | O1-C2-C3-B4 -35°; C2-C3-B4-O5 23°; C3-B4-O5-H17 -2°; C3-B4-O6-H18 -177°; O1-C2-C7-O8 134°; hydrogen bond O5-H···O1 1.93 Å | 0.44 |
| 3 | O1-C2-C3-B4 72°; C2-C3-B4-O5 32°; C3-B4-O5-H17 0°; C3-B4-O6-H18 -178°; O1-C2-C7-O8 140° | 2.56 |
| 4 | O1-C2-C3-B4 -48°; C2-C3-B4-O5 -151°; C3-B4-O5-H17 3°; C3-B4-O6-H18 -3°; O1-C2-C7-O8 145°; hydrogen bond O6-H···O1 1.98 Å | 2.74 |
| 5 | O1-C2-C3-B4 -110°; C2-C3-B4-O5 36°; C3-B4-O5-H17 180°; C3-B4-O6-H18 -178°; O1-C2-C7-O8 155° | 5.74 |